## Heats of reaction, calculated (gas phase, 298.15 K, ±3 kJ/mol)

reaction	type	heat of reaction (kJ/mol)
CSC(O)C(=O)CBr + Cl ⇌ CSC(O)C(=O)CCl + Br	exchange of bromine for chlorine	12
CSC(O)C(=O)CBr + ClCl ⇌ CSC(O)C(=O)C(Cl)Br + Cl	chlorination of a saturated carbon	-95
CSC(O)C(=O)CBr + NO ⇌ CSC(O)C(CBr)=NO + O	oxime formation	-42
CSC(O)C(=O)CBr ⇌ CSC(=O)C(=O)CBr + [H][H]	loss of hydrogen from the alcohol	56
CC(=O)CCC(O)C#N + C#N ⇌ CC(O)(C#N)CCC(O)C#N	addition of hydrogen cyanide to the carbonyl group	-39
CC(=O)CCC(O)C#N + ClCl ⇌ CC(=O)CCC(O)(Cl)C#N + Cl	chlorination of a saturated carbon	-121
CC(=O)CCC(O)C#N + O ⇌ CC(O)(O)CCC(O)C#N	hydration of the carbonyl group	-22
CC(=O)CCC(O)C#N + ClCl ⇌ CC(=O)CC(Cl)C(O)C#N + Cl	chlorination of a saturated carbon	-116
Cn1ncc(NO)n1 + O[N+](=O)[O-] ⇌ Cn1nc(NO)c([N+](=O)[O-])n1 + O	nitration of the aromatic ring with nitric acid	-108
Cn1ncc(NO)n1 + ClCl ⇌ Cn1nc(Cl)c(NO)n1 + Cl	chlorination of the aromatic ring	-109
Cn1ncc(NO)n1 + ClCl ⇌ ONc1cnn(CCl)n1 + Cl	chlorination of a saturated carbon	-111
CC(=O)OC(C)C(C)=O + NO ⇌ CC(=O)OC(C)C(C)=NO + O	oxime formation	-45
CC(=O)OC(C)C(C)=O + C#N ⇌ CC(=O)OC(C)C(C)(O)C#N	addition of hydrogen cyanide to the carbonyl group	-51
CC(=O)OC(C)C(C)=O + CN ⇌ CN=C(C)C(C)OC(C)=O + O	imine formation with methylamine	-2
CC(=O)OC(C)C(C)=O + ClCl ⇌ CC(=O)OC(C)C(=O)CCl + Cl	chlorination of a saturated carbon	-105